Conformers of CCO[C@H]1C[C@H]2CSC[C@@H]2N[C@H]1Sc1ncc(NO)c(C)n1 (calculated, isolated molecules, atoms numbered as in the SMILES, hydrogens last, from a machine-learned potential, ±0.004 eV):

conformer: shape | energy above the lowest (eV)
- 1: C1-C2-O3-C4 179°; C2-O3-C4-C5 79°; N11-C12-S13-C14 -65°; C12-S13-C14-N15 1°; C16-C17-N18-O19 20°; O3 on C4 equatorial; C7 on C6 equatorial; C9 on C10 equatorial; S13 on C12 axial; hydrogen bond N11-H···N15 2.24 Å | 0.000
- 2: C1-C2-O3-C4 -62°; C2-O3-C4-C5 177°; N11-C12-S13-C14 -65°; C12-S13-C14-N15 -179°; C16-C17-N18-O19 -22°; O3 on C4 equatorial; C7 on C6 equatorial; C9 on C10 equatorial; S13 on C12 axial; hydrogen bond N11-H···N22 2.24 Å | 0.012
- 3: C1-C2-O3-C4 169°; C2-O3-C4-C5 71°; N11-C12-S13-C14 -147°; C12-S13-C14-N15 -164°; C16-C17-N18-O19 22°; O3 on C4 equatorial; C7 on C6 equatorial; C9 on C10 equatorial; S13 on C12 axial | 0.132
- 4: C1-C2-O3-C4 77°; C2-O3-C4-C5 110°; N11-C12-S13-C14 -139°; C12-S13-C14-N15 -173°; C16-C17-N18-O19 22°; O3 on C4 equatorial; C7 on C6 equatorial; C9 on C10 equatorial; S13 on C12 axial | 0.164
- 5: C1-C2-O3-C4 -174°; C2-O3-C4-C5 -26°; N11-C12-S13-C14 -149°; C12-S13-C14-N15 -153°; C16-C17-N18-O19 -21°; O3 on C4 equatorial; C7 on C6 equatorial; C9 on C10 equatorial; S13 on C12 axial | 0.189